Conformers (calculated, gas phase, atoms numbered as in the SMILES, hydrogens last, ±0.1 kcal/mol)

**O=C1C=CC[C@H]([C@@H]2CO2)C1**

conformer: shape, energy above the lowest (kcal/mol)
1: C5-C6-C7-C8 142°, 0.00
2: C5-C6-C7-C8 -100°, 1.32

**C[C@H]1S[C@](Cl)(C(F)F)C[C@H]1NC(=O)c1nnns1**

1: S3-C4-C6-F7 -178°; C9-C10-N11-C12 -145°; C10-N11-C12-O13 0°; N11-C12-C14-N15 2°, 0.00
2: S3-C4-C6-F7 53°; C9-C10-N11-C12 -145°; C10-N11-C12-O13 1°; N11-C12-C14-N15 1°, 0.68
3: S3-C4-C6-F7 -64°; C9-C10-N11-C12 -79°; C10-N11-C12-O13 -7°; N11-C12-C14-N15 -1°, 1.32
4: S3-C4-C6-F7 -65°; C9-C10-N11-C12 -165°; C10-N11-C12-O13 2°; N11-C12-C14-N15 3°, 2.50

**C[C@H]1S[C@](Cl)(C(F)F)C[C@@H]1NC(=O)c1nnns1**

1: S3-C4-C6-F7 -177°; C9-C10-N11-C12 138°; C10-N11-C12-O13 0°; N11-C12-C14-N15 -1°, 0.00
2: S3-C4-C6-F7 -65°; C9-C10-N11-C12 161°; C10-N11-C12-O13 -2°; N11-C12-C14-N15 -2°, 0.24
3: S3-C4-C6-F7 -178°; C9-C10-N11-C12 -59°; C10-N11-C12-O13 0°; N11-C12-C14-N15 0°, 0.34
4: S3-C4-C6-F7 -65°; C9-C10-N11-C12 160°; C10-N11-C12-O13 178°; N11-C12-C14-N15 10°, 4.95

**C[C@H]1S[C@@](Cl)(C(F)F)C[C@@H]1NC(=O)c1nnns1**

1: S3-C4-C6-F7 61°; C9-C10-N11-C12 163°; C10-N11-C12-O13 -2°; N11-C12-C14-N15 -2°, 0.00
2: S3-C4-C6-F7 61°; C9-C10-N11-C12 78°; C10-N11-C12-O13 7°; N11-C12-C14-N15 2°, 0.59
3: S3-C4-C6-F7 -179°; C9-C10-N11-C12 138°; C10-N11-C12-O13 0°; N11-C12-C14-N15 -2°, 1.52
4: S3-C4-C6-F7 65°; C9-C10-N11-C12 -60°; C10-N11-C12-O13 -1°; N11-C12-C14-N15 0°, 1.93